Conformers of COC(=O)[C@@H]1CCN(Cc2ccccc2)C(=O)C1 (calculated, isolated molecules, atoms numbered as in the SMILES, hydrogens last, machine-learned potential, ±0.1 kcal/mol):

conformer: shape, energy above the lowest (kcal/mol)
- 1: C1-O2-C3-O4 1°; O2-C3-C5-C6 -170°; C7-N8-C9-C10 70°; N8-C9-C10-C11 -107°, 0.00
- 2: C1-O2-C3-O4 1°; O2-C3-C5-C6 -165°; C7-N8-C9-C10 -76°; N8-C9-C10-C11 -59°, 0.11
- 3: C1-O2-C3-O4 -1°; O2-C3-C5-C6 -78°; C7-N8-C9-C10 69°; N8-C9-C10-C11 -107°, 0.14
- 4: C1-O2-C3-O4 0°; O2-C3-C5-C6 167°; C7-N8-C9-C10 78°; N8-C9-C10-C11 67°, 0.32
- 5: C1-O2-C3-O4 -1°; O2-C3-C5-C6 47°; C7-N8-C9-C10 70°; N8-C9-C10-C11 70°, 0.89